Computed geometry of CN(C)c1ccc(C(F)(F)F)s1, C7H8F3NS (isolated molecules, Å, at the energy minimum):

20
CN(C)c1ccc(C(F)(F)F)s1 C7H8F3NS
C 1.42 -0.87 -2.20
N 0.12 -0.83 -1.54
C -0.58 -2.09 -1.50
C 0.06 -0.04 -0.42
C 0.94 0.94 -0.01
C 0.50 1.60 1.17
C -0.68 1.12 1.65
C -1.40 1.55 2.87
F -0.75 2.55 3.47
F -1.53 0.56 3.76
F -2.64 1.98 2.61
S -1.29 -0.16 0.67
H 1.32 -1.46 -3.11
H 2.19 -1.31 -1.56
H 1.72 0.14 -2.48
H -0.56 -2.54 -2.49
H -0.15 -2.79 -0.78
H -1.63 -1.93 -1.24
H 1.86 1.18 -0.52
H 1.05 2.40 1.66

Rotational constants (GHz): 2.089, 0.443, 0.393